**Calculated electron affinities of radicals (gas phase, 298.15 K, machine-learned potential, ±0.5 kcal/mol)**

radical,anion,electron affinity (kcal/mol)
[NH]CC1COC(Cl)C1,[NH-]CC1COC(Cl)C1,29.2
[CH2]C(=O)NC1CCNC(=O)C1,[CH2-]C(=O)NC1CCNC(=O)C1,42.6
CC(=O)NC1[CH]C(=O)NCC1,CC(=O)NC1[CH-]C(=O)NCC1,45.3
CN(C)C(=O)[CH][SiH3],CN(C)C(=O)[CH-][SiH3],49.8
CN(C)c1cc2cccc([S])c2[nH]1,CN(C)c1cc2cccc([S-])c2[nH]1,53.5
CN(C)C1=Cc2cccc(S)c2[N]1,CN(C)c1cc2cccc(S)c2[n-]1,54.0
CC(=O)NC1CC[N]C(=O)C1,CC(=O)NC1CC[N-]C(=O)C1,62.9
CC(C)c1cccc(C(=O)[CH]C=O)c1,CC(C)c1cccc(C(=O)[CH-]C=O)c1,69.4
CC(=O)[N]C1CCNC(=O)C1,CC(=O)[N-]C1CCNC(=O)C1,71.1